Bond dissociation enthalpy by substituent (calculated, gas phase, 298.15 K, machine-learned potential, ±0.03 eV):

substituent: molecule | product | bond dissociation enthalpy (eV)
H: C=CC(OC(C)=O)Oc1ccccc1 | C=C[CH]Oc1ccccc1 + CC([O])=O | 3.270
nitro: C=CC(OC(=O)C[N+](=O)[O-])Oc1ccccc1 | C=C[CH]Oc1ccccc1 + [O]C(=O)C[N+](=O)[O-] | 3.434
dihydroxyboryl: C=CC(OC(=O)CB(O)O)Oc1ccccc1 | C=C[CH]Oc1ccccc1 + [O]C(=O)CB(O)O | 3.278
tert-butyl: C=CC(OC(=O)CC(C)(C)C)Oc1ccccc1 | C=C[CH]Oc1ccccc1 + CC(C)(C)CC([O])=O | 3.298
carbamoyl: C=CC(OC(=O)CC(N)=O)Oc1ccccc1 | C=C[CH]Oc1ccccc1 + NC(=O)CC([O])=O | 3.372
aminomethyl: C=CC(OC(=O)CCN)Oc1ccccc1 | C=C[CH]Oc1ccccc1 + NCCC([O])=O | 3.298